Heats of reaction (calculated, gas phase, 298.15 K, machine-learned potential, ±4 kJ/mol)

reaction                                                                                                  heat of reaction (kJ/mol)  ΔG (kJ/mol)
FCC=Cc1cccc(S)c1 + C=CC=C -> FCC1CC=CCC1c1cccc(S)c1                                                       -163                       -98
FCC=Cc1cccc(S)c1 + O -> OC(CCF)c1cccc(S)c1                                                                -41                        8
c1ccc(C2CCCC(C3CC3)O2)cc1 + ClCl -> ClC1CCC(C2CC2)OC1c1ccccc1 + Cl                                        -129                       -127
c1ccc(C2CCCC(C3CC3)O2)cc1 + ClCl -> Clc1cccc(C2CCCC(C3CC3)O2)c1 + Cl                                      -124                       -120
CC(=O)CC(=O)OCOc1ccccc1 + O[N+](=O)[O-] -> CC(=O)CC(=O)OCOc1ccc([N+](=O)[O-])cc1 + O                      -132                       -124
CC(=O)CC(=O)OCOc1ccccc1 + ClCl -> CC(=O)C(Cl)C(=O)OCOc1ccccc1 + Cl                                        -97                        -93
Nc1cnccc1C=O + O[N+](=O)[O-] -> Nc1cncc([N+](=O)[O-])c1C=O + O                                            -97                        -92
Nc1cnccc1C=O + CN -> CN=Cc1ccncc1N + O                                                                    -25                        -19
CC(=O)Oc1ccc(F)cn1 + ClCl -> O=C(CCl)Oc1ccc(F)cn1 + Cl                                                    -94                        -91
CC(=O)Oc1ccc(F)cn1 + O[N+](=O)[O-] -> CC(=O)Oc1cc([N+](=O)[O-])c(F)cn1 + O                                -86                        -80
COc1ccc(COP(OC)OC)cc1 + C -> COP(OC)OC + COc1ccc(C)cc1                                                    24                         5
COc1ccc(COP(OC)OC)cc1 + ClCl -> COc1ccc(COP(OC)OC)cc1Cl + Cl                                              -116                       -113
Cc1cccc(S(=O)(=O)NCC(C)C)c1 + ClCl -> Cc1ccc(Cl)c(S(=O)(=O)NCC(C)C)c1 + Cl                                -113                       -109
Cc1cccc(S(=O)(=O)NCC(C)C)c1 + ClCl -> Cc1cccc(S(=O)(=O)NCC(C)C)c1Cl + Cl                                  -115                       -108
CC(=O)NC(NC(=O)c1ncc(N)nn1)c1ccc(C(C)=O)nn1 + NO -> CC(=O)NC(NC(=O)c1ncc(N)nn1)c1ccc(C(C)=NO)nn1 + O      -38                        -30
CC(=O)NC(NC(=O)c1ncc(N)nn1)c1ccc(C(C)=O)nn1 + ClCl -> CC(=O)c1ccc(C(NC(=O)CCl)NC(=O)c2ncc(N)nn2)nn1 + Cl  -108                       -102